Electron affinities of radicals, calculated (gas phase, 298.15 K, machine-learned potential, ±0.5 kcal/mol)

radical	anion	electron affinity (kcal/mol)
[CH2]S(=O)(=O)c1ccc([N+](=O)[O-])nn1	[CH2-]S(=O)(=O)c1ccc([N+](=O)[O-])nn1	71.6
COC=CC[N]C(C)=O	COC=CC[N-]C(C)=O	63.3
[CH2]C(=O)NCC=COC	[CH2-]C(=O)NCC=COC	37.4
[O]C(=O)CCC(=O)CO	O=C([O-])CCC(=O)CO	93.7
O=C(O)[CH]CC(=O)CO	O=C(O)[CH-]CC(=O)CO	59.3
O=C(O)C[CH]C(=O)CO	O=C(O)C[CH-]C(=O)CO	70.8
[O]CC(=O)CCC(=O)O	O=C(O)CCC(=O)C[O-]	64.5
C=Cc1cncc(C(=O)[CH]c2ccccc2)c1	C=Cc1cncc(C(=O)[CH-]c2ccccc2)c1	57.6
CN(C)[C]1CC(F)CCC1=O	CN(C)[C-]1CC(F)CCC1=O	34.7
CN(C)C1CC(F)C[CH]C1=O	CN(C)C1CC(F)C[CH-]C1=O	47.5